## Isomers of C9H14FN (computed, isolated molecules, 298.15 K, ±0.2 kcal/mol)

{"isomer": "N#CC[C@H]1CC[C@H](CF)CC1", "enthalpy_above_the_lowest_of_these_kcal_per_mol": 0.0}
{"isomer": "N#CC[C@H]1CC[C@@H](CF)CC1", "enthalpy_above_the_lowest_of_these_kcal_per_mol": 1.7}